**Conformers (calculated, isolated molecules, atoms numbered as in the SMILES, hydrogens last, ±0.4 kJ/mol)**

c1cc(C[C@H]2CC[C@H]3CCSC[C@@H]32)cnn1

{"conformer": "1", "shape": "C2-C3-C4-C5 -106°; C3-C4-C5-C6 61°; C7 on C8 equatorial; C5 on C13 equatorial", "relative_energy_kj_per_mol": 0.0}
{"conformer": "2", "shape": "C2-C3-C4-C5 76°; C3-C4-C5-C6 64°; C7 on C8 equatorial; C5 on C13 equatorial", "relative_energy_kj_per_mol": 0.2}
{"conformer": "3", "shape": "C2-C3-C4-C5 102°; C3-C4-C5-C6 -179°; C7 on C8 equatorial; C5 on C13 equatorial", "relative_energy_kj_per_mol": 0.3}
{"conformer": "4", "shape": "C2-C3-C4-C5 -85°; C3-C4-C5-C6 -62°; C7 on C8 equatorial; C5 on C13 equatorial", "relative_energy_kj_per_mol": 1.1}
{"conformer": "5", "shape": "C2-C3-C4-C5 94°; C3-C4-C5-C6 -61°; C7 on C8 equatorial; C5 on C13 equatorial", "relative_energy_kj_per_mol": 2.5}

c1cc(C[C@H]2CC[C@@H]3CCSC[C@H]32)cnn1

{"conformer": "1", "shape": "C2-C3-C4-C5 -107°; C3-C4-C5-C6 63°; C7 on C8 equatorial; C5 on C13 equatorial", "relative_energy_kj_per_mol": 0.0}
{"conformer": "2", "shape": "C2-C3-C4-C5 -51°; C3-C4-C5-C6 168°; C7 on C8 equatorial; C5 on C13 equatorial", "relative_energy_kj_per_mol": 3.7}
{"conformer": "3", "shape": "C2-C3-C4-C5 126°; C3-C4-C5-C6 166°; C7 on C8 equatorial; C5 on C13 equatorial", "relative_energy_kj_per_mol": 4.2}
{"conformer": "4", "shape": "C2-C3-C4-C5 -110°; C3-C4-C5-C6 -61°; C7 on C8 equatorial; C5 on C13 equatorial", "relative_energy_kj_per_mol": 8.4}

c1cc(C[C@H]2CC[C@@H]3CCSC[C@@H]32)cnn1

{"conformer": "1", "shape": "C2-C3-C4-C5 103°; C3-C4-C5-C6 175°; C7 on C8 axial; C5 on C13 equatorial", "relative_energy_kj_per_mol": 0.0}
{"conformer": "2", "shape": "C2-C3-C4-C5 -106°; C3-C4-C5-C6 63°; C7 on C8 axial; C5 on C13 equatorial", "relative_energy_kj_per_mol": 1.3}
{"conformer": "3", "shape": "C2-C3-C4-C5 -89°; C3-C4-C5-C6 -65°; C7 on C8 axial; C5 on C13 equatorial", "relative_energy_kj_per_mol": 3.0}
{"conformer": "4", "shape": "C2-C3-C4-C5 79°; C3-C4-C5-C6 66°", "relative_energy_kj_per_mol": 3.8}
{"conformer": "5", "shape": "C2-C3-C4-C5 -76°; C3-C4-C5-C6 177°", "relative_energy_kj_per_mol": 4.1}

C[C@H]1CC[C@H]1[Si](C)(C)C

{"conformer": "1", "shape": "C4-C5-Si6-C7 170°", "relative_energy_kj_per_mol": 0.0}
{"conformer": "2", "shape": "C4-C5-Si6-C7 170°", "relative_energy_kj_per_mol": 3.5}

CO/C(CP(C)C)=N/CCCl

{"conformer": "1", "shape": "C1-O2-C3-C4 178°; O2-C3-C4-P5 -84°; C3-C4-P5-C6 58°; C3-N8-C9-C10 -141°; N8-C9-C10-Cl11 -179°", "relative_energy_kj_per_mol": 0.0}
{"conformer": "2", "shape": "C1-O2-C3-C4 178°; O2-C3-C4-P5 -87°; C3-C4-P5-C6 -52°; C3-N8-C9-C10 125°; N8-C9-C10-Cl11 177°", "relative_energy_kj_per_mol": 0.3}
{"conformer": "3", "shape": "C1-O2-C3-C4 178°; O2-C3-C4-P5 -95°; C3-C4-P5-C6 72°; C3-N8-C9-C10 -178°; N8-C9-C10-Cl11 -179°", "relative_energy_kj_per_mol": 0.4}
{"conformer": "4", "shape": "C1-O2-C3-C4 179°; O2-C3-C4-P5 -80°; C3-C4-P5-C6 -45°; C3-N8-C9-C10 -179°; N8-C9-C10-Cl11 -179°", "relative_energy_kj_per_mol": 1.1}
{"conformer": "5", "shape": "C1-O2-C3-C4 -178°; O2-C3-C4-P5 81°; C3-C4-P5-C6 -57°; C3-N8-C9-C10 161°; N8-C9-C10-Cl11 -68°", "relative_energy_kj_per_mol": 1.4}

CO/C(CP(C)C)=N\CCCl

{"conformer": "1", "shape": "C1-O2-C3-C4 5°; O2-C3-C4-P5 81°; C3-C4-P5-C6 73°; C3-N8-C9-C10 -162°; N8-C9-C10-Cl11 68°", "relative_energy_kj_per_mol": 0.0}
{"conformer": "2", "shape": "C1-O2-C3-C4 -9°; O2-C3-C4-P5 -79°; C3-C4-P5-C6 -174°; C3-N8-C9-C10 -179°; N8-C9-C10-Cl11 180°", "relative_energy_kj_per_mol": 0.1}
{"conformer": "3", "shape": "C1-O2-C3-C4 7°; O2-C3-C4-P5 80°; C3-C4-P5-C6 73°; C3-N8-C9-C10 -114°; N8-C9-C10-Cl11 68°", "relative_energy_kj_per_mol": 0.5}
{"conformer": "4", "shape": "C1-O2-C3-C4 -20°; O2-C3-C4-P5 -73°; C3-C4-P5-C6 -170°; C3-N8-C9-C10 -114°; N8-C9-C10-Cl11 69°", "relative_energy_kj_per_mol": 2.6}
{"conformer": "5", "shape": "C1-O2-C3-C4 -7°; O2-C3-C4-P5 -80°; C3-C4-P5-C6 -172°; C3-N8-C9-C10 -85°; N8-C9-C10-Cl11 -175°", "relative_energy_kj_per_mol": 2.9}